Computed conformers of CC(=O)N[C@]1(C#N)CCC[C@H]2S[C@](N)(O/C=N/O)SC[C@H]21 (gas phase, atoms numbered as in the SMILES, hydrogens last, from a machine-learned potential, ±0.4 kJ/mol):

conformer	shape	energy above the lowest (kJ/mol)
1	C1-C2-N4-C5 168°; C2-N4-C5-C6 -53°; S12-C13-N14-H33 -175°; S12-C13-O15-C16 -61°; C13-O15-C16-N17 176°; N4 on C5 axial; C6 on C5 equatorial; S12 on C11 equatorial; C20 on C21 axial; C10 on C11 axial; N14 on C13 axial; O15 on C13 equatorial; C5 on C21 equatorial	0.0
2	C1-C2-N4-C5 174°; C2-N4-C5-C6 -54°; S12-C13-N14-H33 -173°; S12-C13-O15-C16 171°; C13-O15-C16-N17 0°; N4 on C5 axial; C6 on C5 equatorial; S12 on C11 equatorial; C20 on C21 axial; C10 on C11 axial; N14 on C13 axial; O15 on C13 equatorial; C5 on C21 equatorial; hydrogen bond N14-H···N17 2.22 Å	2.8
3	C1-C2-N4-C5 173°; C2-N4-C5-C6 -54°; S12-C13-N14-H33 -175°; S12-C13-O15-C16 -64°; C13-O15-C16-N17 -1°; N4 on C5 axial; C6 on C5 equatorial; S12 on C11 equatorial; C20 on C21 axial; C10 on C11 axial; N14 on C13 axial; O15 on C13 equatorial; C5 on C21 equatorial	12.9
4	C1-C2-N4-C5 -10°; C2-N4-C5-C6 -54°; S12-C13-N14-H33 55°; S12-C13-O15-C16 50°; C13-O15-C16-N17 -148°	20.2
5	C1-C2-N4-C5 170°; C2-N4-C5-C6 -53°; S12-C13-N14-H33 -54°; S12-C13-O15-C16 -177°; C13-O15-C16-N17 146°	20.4